**Electron affinities of radicals, computed (gas phase, 298.15 K, machine-learned potential, ±0.02 eV)**

| radical | anion | electron affinity (eV) |
| --- | --- | --- |
| CSC([CH]C(=O)O)CN | CSC([CH-]C(=O)O)CN | 2.159 |
| [S]CN=CCS | [S-]CN=CCS | 2.339 |
| [S]CC=NCS | [S-]CC=NCS | 2.472 |
| CSC(CN)CC([O])=O | CSC(CN)CC(=O)[O-] | 3.678 |